## Electron affinities of radicals (computed, isolated molecules, 298.15 K, machine-learned potential, ±0.6 kcal/mol)

| radical | anion | electron affinity (kcal/mol) |
| --- | --- | --- |
| [CH2]C(=O)Oc1ccc(C#N)nc1 | [CH2-]C(=O)Oc1ccc(C#N)nc1 | 65.7 |
| [CH2]C(=O)Oc1ccc(C(C)(C)C)cn1 | [CH2-]C(=O)Oc1ccc(C(C)(C)C)cn1 | 51.9 |
| [CH2]C(=O)Oc1ccc(C(C)=O)cn1 | [CH2-]C(=O)Oc1ccc(C(C)=O)cn1 | 59.7 |
| [CH2]C(=O)c1ccc(OC(C)=O)nc1 | [CH2-]C(=O)c1ccc(OC(C)=O)nc1 | 55.5 |
| [CH2]C(=O)Oc1ccc(C(F)(F)F)nc1 | [CH2-]C(=O)Oc1ccc(C(F)(F)F)nc1 | 61.3 |
| [CH2]C(=O)Oc1ccc(C(N)=O)cn1 | [CH2-]C(=O)Oc1ccc(C(N)=O)cn1 | 58.7 |
| CC(=O)Oc1ccc(C([NH])=O)cn1 | CC(=O)Oc1ccc(C([NH-])=O)cn1 | 79.0 |
| [CH2]C(=O)Oc1ccc(C2CC2)cn1 | [CH2-]C(=O)Oc1ccc(C2CC2)cn1 | 51.9 |
| [CH2]C(=O)Oc1ccc(C=O)nc1 | [CH2-]C(=O)Oc1ccc(C=O)nc1 | 61.7 |